Bond strengths of SC=NCCl, computed (gas phase, 298.15 K, from a machine-learned potential, ±0.4 kcal/mol)

bond	radicals formed	bond dissociation enthalpy (kcal/mol)
C-H	S[C]=NCCl + [H] (hydrogen atom)	95.6
S-H	[S]C=NCCl + [H] (hydrogen atom)	85.5
C-H	SC=N[CH]Cl + [H] (hydrogen atom)	84.1
C-S	[SH] (sulfanyl radical) + [CH]=NCCl	78.4
C-N	[N]=CS + [CH2]Cl	73.3
C-Cl	[CH2]N=CS + [Cl] (chlorine atom)	70.2